## Vibrations of COCNC(=O)CS, C4H9NO2S (computed, isolated molecules, harmonic)

Frequencies (harmonic, cm-1): 40, 82, 88, 128, 169, 210, 266, 302, 394, 414, 520, 548, 632, 667, 766, 815, 897, 952, 1015, 1091, 1118, 1174, 1184, 1211, 1237, 1274, 1277, 1354, 1430, 1446, 1481, 1498, 1500, 1515, 1562, 1748, 2706, 3020, 3061, 3080, 3085, 3137, 3146, 3149, 3600
Zero-point energy: 3.719 eV
Entropy at 298.15 K (vibrations below 60 cm^-1 counted as 60): 408.4 J/(mol K)
Rotational constants (GHz): 3.120, 0.864, 0.771